**Enthalpies of isomers (calculated, isolated molecules, 298.15 K, from a machine-learned potential, ±0.3 kcal/mol)**

C7H13NO:

isomer	relative enthalpy (kcal/mol)
C=CO[C@H](N)/C=C/CC	0.0
C=CO[C@H](N)/C=C\CC	1.5

C14H17NSi:

isomer	relative enthalpy (kcal/mol)
C=C(/C=C/[Si](C)(C)C)c1ccc(C#N)cc1	0.0
C=C(/C=C\[Si](C)(C)C)c1ccc(C#N)cc1	3.5

C16H21N5OS2:

isomer	relative enthalpy (kcal/mol)
CC(C)(C)[C@H]1[C@H](CCc2cnsn2)N[C@]2(C(=O)c3ncsn3)C[C@H]12	0.0
CC(C)(C)[C@@H]1[C@@H](CCc2cnsn2)N[C@]2(C(=O)c3ncsn3)C[C@H]12	1.3
CC(C)(C)[C@H]1[C@@H](CCc2cnsn2)N[C@@]2(C(=O)c3ncsn3)C[C@@H]12	6.1